Enthalpies of isomers of C9H22OSi2 (calculated, gas phase, 298.15 K, ±0.5 kcal/mol)

isomer,ΔH relative to the lowest isomer listed (kcal/mol)
C[Si](C)(C)CC(=O)C[Si](C)(C)C,0.0
C[Si](C)(C)/C=C(/O)C[Si](C)(C)C,12.7
C[Si](C)(C)/C=C/OC[Si](C)(C)C,29.5